Calculated tautomeric equilibria (gas phase, 298.15 K, ±0.019 eV)

tautomer A: tautomer B | ΔH (A to B) (eV) | ΔG (A to B) (eV) | B at equilibrium (%)
C=CC=CC(O)=CC#N: C=CC=CC(=O)CC#N | -0.053 | -0.086 | 97
C=CC=CC(O)=CC(=O)O: C=CC=CC(=O)CC(=O)O | 0.181 | 0.141 | <1